# Tautomeric equilibria (computed, isolated molecules, 298.15 K, from a machine-learned potential, ±0.5 kcal/mol)

{"tautomer_a": "CC(=O)Oc1c[nH]c(Cc2ccccc2)n1", "tautomer_b": "C=C(O)Oc1cnc(Cc2ccccc2)[nH]1", "delta_h_a_to_b_kcal_per_mol": 30.7, "delta_g_a_to_b_kcal_per_mol": 31.2}
{"tautomer_a": "CC(=O)Oc1c[nH]c(Cc2ccccc2)n1", "tautomer_b": "C=C(O)OC1=CNC(=Cc2ccccc2)N1", "delta_h_a_to_b_kcal_per_mol": 52.6, "delta_g_a_to_b_kcal_per_mol": 53.1}
{"tautomer_a": "CC(=O)Oc1c[nH]c(Cc2ccccc2)n1", "tautomer_b": "C=C(O)Oc1c[nH]c(Cc2ccccc2)n1", "delta_h_a_to_b_kcal_per_mol": 23.8, "delta_g_a_to_b_kcal_per_mol": 24.6}
{"tautomer_a": "CC(=O)Oc1c[nH]c(Cc2ccccc2)n1", "tautomer_b": "CC(=O)Oc1cnc(Cc2ccccc2)[nH]1", "delta_h_a_to_b_kcal_per_mol": 3.4, "delta_g_a_to_b_kcal_per_mol": 3.3}
{"tautomer_a": "CC(=O)Oc1c[nH]c(N(C)C)n1", "tautomer_b": "C=C(O)Oc1cnc(N(C)C)[nH]1", "delta_h_a_to_b_kcal_per_mol": 30.7, "delta_g_a_to_b_kcal_per_mol": 31.2}
{"tautomer_a": "CC(=O)Oc1c[nH]c(N(C)C)n1", "tautomer_b": "CC(=O)Oc1cnc(N(C)C)[nH]1", "delta_h_a_to_b_kcal_per_mol": 3.1, "delta_g_a_to_b_kcal_per_mol": 3.1}
{"tautomer_a": "CC(=O)Oc1c[nH]c(N(C)C)n1", "tautomer_b": "C=C(O)Oc1c[nH]c(N(C)C)n1", "delta_h_a_to_b_kcal_per_mol": 23.8, "delta_g_a_to_b_kcal_per_mol": 24.7}
{"tautomer_a": "CC(=O)Oc1c[nH]c(N)n1", "tautomer_b": "C=C(O)Oc1cnc(N)[nH]1", "delta_h_a_to_b_kcal_per_mol": 30.0, "delta_g_a_to_b_kcal_per_mol": 30.4}
{"tautomer_a": "CC(=O)Oc1c[nH]c(N)n1", "tautomer_b": "C=C(O)Oc1c[nH]c(=N)[nH]1", "delta_h_a_to_b_kcal_per_mol": 41.3, "delta_g_a_to_b_kcal_per_mol": 41.5}
{"tautomer_a": "CC(=O)Oc1c[nH]c(N)n1", "tautomer_b": "CC(=O)Oc1c[nH]c(=N)[nH]1", "delta_h_a_to_b_kcal_per_mol": 13.6, "delta_g_a_to_b_kcal_per_mol": 13.9}
{"tautomer_a": "CC(=O)Oc1c[nH]c(N)n1", "tautomer_b": "CC(=O)Oc1cnc(N)[nH]1", "delta_h_a_to_b_kcal_per_mol": 3.0, "delta_g_a_to_b_kcal_per_mol": 3.0}
{"tautomer_a": "CC(=O)Oc1c[nH]c(O)n1", "tautomer_b": "C=C(O)Oc1c[nH]c(=O)[nH]1", "delta_h_a_to_b_kcal_per_mol": 20.3, "delta_g_a_to_b_kcal_per_mol": 20.2}
{"tautomer_a": "CC(=O)Oc1c[nH]c(O)n1", "tautomer_b": "CC(=O)Oc1cnc(O)[nH]1", "delta_h_a_to_b_kcal_per_mol": 3.2, "delta_g_a_to_b_kcal_per_mol": 3.2}
{"tautomer_a": "CC(=O)Oc1c[nH]c(O)n1", "tautomer_b": "CC(=O)Oc1c[nH]c(=O)[nH]1", "delta_h_a_to_b_kcal_per_mol": -5.1, "delta_g_a_to_b_kcal_per_mol": -5.5}
{"tautomer_a": "CC(=O)Oc1c[nH]c(O)n1", "tautomer_b": "C=C(O)Oc1c[nH]c(O)n1", "delta_h_a_to_b_kcal_per_mol": 25.0, "delta_g_a_to_b_kcal_per_mol": 25.7}
{"tautomer_a": "CC(=O)Oc1c[nH]c(OC(C)=O)n1", "tautomer_b": "C=C(O)Oc1nc(OC(C)=O)c[nH]1", "delta_h_a_to_b_kcal_per_mol": 23.1, "delta_g_a_to_b_kcal_per_mol": 23.5}
{"tautomer_a": "CC(=O)Oc1c[nH]c(OC(C)=O)n1", "tautomer_b": "CC(=O)Oc1cnc(OC(C)=O)[nH]1", "delta_h_a_to_b_kcal_per_mol": 3.9, "delta_g_a_to_b_kcal_per_mol": 3.6}
{"tautomer_a": "CC(=O)Oc1c[nH]c(OC(C)=O)n1", "tautomer_b": "C=C(O)Oc1c[nH]c(OC(=C)O)n1", "delta_h_a_to_b_kcal_per_mol": 50.4, "delta_g_a_to_b_kcal_per_mol": 51.3}
{"tautomer_a": "CC(=O)Oc1c[nH]c(OC(C)=O)n1", "tautomer_b": "C=C(O)Oc1c[nH]c(OC(C)=O)n1", "delta_h_a_to_b_kcal_per_mol": 24.5, "delta_g_a_to_b_kcal_per_mol": 25.3}
{"tautomer_a": "CC(=O)Oc1c[nH]c(S(C)(=O)=O)n1", "tautomer_b": "CC(=O)Oc1cnc(S(C)(=O)=O)[nH]1", "delta_h_a_to_b_kcal_per_mol": 3.0, "delta_g_a_to_b_kcal_per_mol": 3.0}
{"tautomer_a": "CC(=O)Oc1c[nH]c(S(C)(=O)=O)n1", "tautomer_b": "C=C(O)Oc1cnc(S(C)(=O)=O)[nH]1", "delta_h_a_to_b_kcal_per_mol": 29.1, "delta_g_a_to_b_kcal_per_mol": 29.2}
{"tautomer_a": "CC(=O)Oc1c[nH]c(S(C)(=O)=O)n1", "tautomer_b": "C=C(O)Oc1c[nH]c(S(C)(=O)=O)n1", "delta_h_a_to_b_kcal_per_mol": 25.1, "delta_g_a_to_b_kcal_per_mol": 25.8}
{"tautomer_a": "CC(=O)Oc1c[nH]c(S)n1", "tautomer_b": "CC(=O)Oc1cnc(S)[nH]1", "delta_h_a_to_b_kcal_per_mol": 2.8, "delta_g_a_to_b_kcal_per_mol": 3.1}
{"tautomer_a": "CC(=O)Oc1c[nH]c(S)n1", "tautomer_b": "C=C(O)Oc1cnc(S)[nH]1", "delta_h_a_to_b_kcal_per_mol": 30.8, "delta_g_a_to_b_kcal_per_mol": 31.5}
{"tautomer_a": "CC(=O)Oc1c[nH]c(S)n1", "tautomer_b": "C=C(O)Oc1c[nH]c(=S)[nH]1", "delta_h_a_to_b_kcal_per_mol": 25.0, "delta_g_a_to_b_kcal_per_mol": 26.5}
{"tautomer_a": "CC(=O)Oc1c[nH]c(S)n1", "tautomer_b": "C=C(O)Oc1c[nH]c(S)n1", "delta_h_a_to_b_kcal_per_mol": 24.3, "delta_g_a_to_b_kcal_per_mol": 25.7}
{"tautomer_a": "CC(=O)Oc1c[nH]c([N+](=O)[O-])n1", "tautomer_b": "C=C(O)Oc1c[nH]c([N+](=O)[O-])n1", "delta_h_a_to_b_kcal_per_mol": 25.4, "delta_g_a_to_b_kcal_per_mol": 26.1}
{"tautomer_a": "CC(=O)Oc1c[nH]c([N+](=O)[O-])n1", "tautomer_b": "C=C(O)Oc1cnc([N+](=O)[O-])[nH]1", "delta_h_a_to_b_kcal_per_mol": 30.2, "delta_g_a_to_b_kcal_per_mol": 30.6}
{"tautomer_a": "CC(=O)Oc1c[nH]c([N+](=O)[O-])n1", "tautomer_b": "CC(=O)Oc1cnc([N+](=O)[O-])[nH]1", "delta_h_a_to_b_kcal_per_mol": 2.5, "delta_g_a_to_b_kcal_per_mol": 2.4}
{"tautomer_a": "CC(=O)Oc1c[nH]cn1", "tautomer_b": "CC(=O)Oc1cnc[nH]1", "delta_h_a_to_b_kcal_per_mol": 2.9, "delta_g_a_to_b_kcal_per_mol": 2.8}
{"tautomer_a": "CC(=O)Oc1c[nH]cn1", "tautomer_b": "C=C(O)Oc1c[nH]cn1", "delta_h_a_to_b_kcal_per_mol": 24.3, "delta_g_a_to_b_kcal_per_mol": 25.1}
{"tautomer_a": "CC(=O)Oc1c[nH]cn1", "tautomer_b": "C=C(O)Oc1cnc[nH]1", "delta_h_a_to_b_kcal_per_mol": 30.6, "delta_g_a_to_b_kcal_per_mol": 30.8}
{"tautomer_a": "CC(=O)Oc1nc(-c2ccccc2)c[nH]1", "tautomer_b": "C=C(O)Oc1nc(-c2ccccc2)c[nH]1", "delta_h_a_to_b_kcal_per_mol": 22.7, "delta_g_a_to_b_kcal_per_mol": 23.2}
{"tautomer_a": "CC(=O)Oc1nc(-c2ccccc2)c[nH]1", "tautomer_b": "CC(=O)Oc1ncc(-c2ccccc2)[nH]1", "delta_h_a_to_b_kcal_per_mol": 1.0, "delta_g_a_to_b_kcal_per_mol": 0.8}
{"tautomer_a": "CC(=O)Oc1nc(-c2ccccc2)c[nH]1", "tautomer_b": "C=C(O)Oc1ncc(-c2ccccc2)[nH]1", "delta_h_a_to_b_kcal_per_mol": 23.5, "delta_g_a_to_b_kcal_per_mol": 24.0}
{"tautomer_a": "CC(=O)Oc1nc(Br)c[nH]1", "tautomer_b": "C=C(O)Oc1nc(Br)c[nH]1", "delta_h_a_to_b_kcal_per_mol": 23.3, "delta_g_a_to_b_kcal_per_mol": 23.9}
{"tautomer_a": "CC(=O)Oc1nc(Br)c[nH]1", "tautomer_b": "CC(=O)Oc1ncc(Br)[nH]1", "delta_h_a_to_b_kcal_per_mol": 1.3, "delta_g_a_to_b_kcal_per_mol": 1.2}
{"tautomer_a": "CC(=O)Oc1nc(Br)c[nH]1", "tautomer_b": "C=C(O)Oc1ncc(Br)[nH]1", "delta_h_a_to_b_kcal_per_mol": 24.4, "delta_g_a_to_b_kcal_per_mol": 25.0}
{"tautomer_a": "CC(=O)Oc1nc(C#N)c[nH]1", "tautomer_b": "C=C(O)Oc1nc(C#N)c[nH]1", "delta_h_a_to_b_kcal_per_mol": 23.9, "delta_g_a_to_b_kcal_per_mol": 24.4}
{"tautomer_a": "CC(=O)Oc1nc(C#N)c[nH]1", "tautomer_b": "CC(=O)Oc1ncc(C#N)[nH]1", "delta_h_a_to_b_kcal_per_mol": 0.6, "delta_g_a_to_b_kcal_per_mol": 0.5}
{"tautomer_a": "CC(=O)Oc1nc(C#N)c[nH]1", "tautomer_b": "C=C(O)Oc1ncc(C#N)[nH]1", "delta_h_a_to_b_kcal_per_mol": 23.6, "delta_g_a_to_b_kcal_per_mol": 24.2}